**Conformers, computed (isolated molecules, atoms numbered as in the SMILES, hydrogens last, ±0.004 eV)**

**O=C(Oc1ccccc1)C1N[C@@H]2CCCC[C@H]2N1**

| conformer | shape | energy above the lowest (eV) |
| --- | --- | --- |
| 1 | O1-C2-O3-C4 -2°; C2-O3-C4-C5 -115°; O1-C2-C10-N11 -5°; N11 on C12 equatorial; N18 on C17 equatorial | 0.000 |
| 2 | O1-C2-O3-C4 2°; C2-O3-C4-C5 66°; O1-C2-C10-N11 14°; N11 on C12 equatorial; N18 on C17 equatorial; hydrogen bond N11-H···O1 2.19 Å | 0.032 |
| 3 | O1-C2-O3-C4 6°; C2-O3-C4-C5 -111°; O1-C2-C10-N11 159°; N11 on C12 equatorial; N18 on C17 equatorial | 0.065 |
| 4 | O1-C2-O3-C4 7°; C2-O3-C4-C5 79°; O1-C2-C10-N11 158°; N11 on C12 equatorial; N18 on C17 equatorial | 0.068 |
| 5 | O1-C2-O3-C4 0°; C2-O3-C4-C5 -110°; O1-C2-C10-N11 -1°; N11 on C12 equatorial; N18 on C17 equatorial; hydrogen bond N11-H···O1 2.25 Å | 0.074 |

**O=C(Oc1ccccc1)[C@@H]1N[C@H]2CCCC[C@H]2N1**

| conformer | shape | energy above the lowest (eV) |
| --- | --- | --- |
| 1 | O1-C2-O3-C4 -1°; C2-O3-C4-C5 101°; O1-C2-C10-N11 4°; N11 on C12 equatorial; N18 on C17 axial; hydrogen bond N11-H···O1 2.18 Å | 0.000 |
| 2 | O1-C2-O3-C4 -2°; C2-O3-C4-C5 58°; O1-C2-C10-N11 106°; N11 on C12 equatorial; N18 on C17 axial; hydrogen bond N18-H···O1 2.26 Å | 0.034 |
| 3 | O1-C2-O3-C4 -1°; C2-O3-C4-C5 120°; O1-C2-C10-N11 120°; N11 on C12 equatorial; N18 on C17 axial | 0.043 |
| 4 | O1-C2-O3-C4 -1°; C2-O3-C4-C5 -83°; O1-C2-C10-N11 58° | 0.111 |
| 5 | O1-C2-O3-C4 1°; C2-O3-C4-C5 120°; O1-C2-C10-N11 126° | 0.118 |

**O=C(Oc1ccccc1)[C@@H]1Oc2oncc21**

| conformer | shape | energy above the lowest (eV) |
| --- | --- | --- |
| 1 | O1-C2-O3-C4 -2°; C2-O3-C4-C5 -116°; O1-C2-C10-O11 -157° | 0.000 |
| 2 | O1-C2-O3-C4 -1°; C2-O3-C4-C5 62°; O1-C2-C10-O11 -160° | 0.001 |
| 3 | O1-C2-O3-C4 4°; C2-O3-C4-C5 -125°; O1-C2-C10-O11 8° | 0.011 |
| 4 | O1-C2-O3-C4 4°; C2-O3-C4-C5 120°; O1-C2-C10-O11 10° | 0.016 |
| 5 | O1-C2-O3-C4 4°; C2-O3-C4-C5 94°; O1-C2-C10-O11 11° | 0.020 |